Computed proton affinities (isolated molecules, 298.15 K, machine-learned potential, ±0.02 eV)

**CC(=O)Nc1ccc(N)nn1**

ion formed	atom	proton affinity (eV)
CC(=O)Nc1ccc(N)n[nH+]1	N	10.091
CC(=O)Nc1ccc(N)[nH+]n1	N	9.886
CC(=[OH+])Nc1ccc(N)nn1	O	9.739
CC(=O)Nc1ccc([NH3+])nn1	N	8.925

**CCC=Cc1cccc(C#N)c1**

ion formed	atom	proton affinity (eV)
CCC=Cc1cccc(C#[NH+])c1	N	8.550

**COCCS(C)=O**

ion formed	atom	proton affinity (eV)
COCCS(C)=[OH+]	O	9.553

**C#Cc1ccsc1OC**

ion formed	atom	proton affinity (eV)
C#Cc1ccsc1[OH+]C	O	7.975